Calculated conformers (isolated molecules, atoms numbered as in the SMILES, hydrogens last, ±0.4 kJ/mol)

CC(=O)N[C@@H]1CCC[C@H](S(N)(=O)=O)[C@@H](N[C@@H]2C[C@H]3C[C@H]32)N1:

| conformer | shape | energy above the lowest (kJ/mol) |
| --- | --- | --- |
| 1 | C1-C2-N4-C5 -172°; C2-N4-C5-C6 -159°; C8-C9-S10-N11 162°; C9-S10-N11-H34 -81°; C9-C14-N15-C16 -159°; hydrogen bond N11-H···N15 2.07 Å; hydrogen bond N15-H···O3 2.26 Å | 0.00 |
| 2 | C1-C2-N4-C5 169°; C2-N4-C5-C6 64°; C8-C9-S10-N11 -75°; C9-S10-N11-H34 121°; C9-C14-N15-C16 -163°; hydrogen bond N15-H···O12 1.99 Å | 10.55 |
| 3 | C1-C2-N4-C5 -174°; C2-N4-C5-C6 -75°; C8-C9-S10-N11 -76°; C9-S10-N11-H34 117°; C9-C14-N15-C16 -156°; hydrogen bond N15-H···O12 1.95 Å | 15.28 |
| 4 | C1-C2-N4-C5 22°; C2-N4-C5-C6 -166°; C8-C9-S10-N11 -74°; C9-S10-N11-H34 -117°; C9-C14-N15-C16 -166°; hydrogen bond N15-H···O12 1.99 Å | 18.51 |
| 5 | C1-C2-N4-C5 -172°; C2-N4-C5-C6 -74°; C8-C9-S10-N11 46°; C9-S10-N11-H34 129°; C9-C14-N15-C16 74° | 22.57 |

CCC[C@@](N)(C#N)C(C)C:

| conformer | shape | energy above the lowest (kJ/mol) |
| --- | --- | --- |
| 1 | C1-C2-C3-C4 175°; C2-C3-C4-N5 178°; C3-C4-N5-H18 51°; C3-C4-C8-C9 177° | 0.00 |
| 2 | C1-C2-C3-C4 -174°; C2-C3-C4-N5 -55°; C3-C4-N5-H18 59°; C3-C4-C8-C9 -58° | 0.23 |
| 3 | C1-C2-C3-C4 -174°; C2-C3-C4-N5 -60°; C3-C4-N5-H18 62°; C3-C4-C8-C9 -65° | 2.46 |
| 4 | C1-C2-C3-C4 -62°; C2-C3-C4-N5 -46°; C3-C4-N5-H18 59°; C3-C4-C8-C9 178° | 6.43 |
| 5 | C1-C2-C3-C4 65°; C2-C3-C4-N5 169°; C3-C4-N5-H18 50°; C3-C4-C8-C9 56° | 7.65 |

COc1ccc(COC(=S)CC(C)=O)cc1:

| conformer | shape | energy above the lowest (kJ/mol) |
| --- | --- | --- |
| 1 | C1-O2-C3-C4 180°; C5-C6-C7-O8 66°; C6-C7-O8-C9 84°; C7-O8-C9-S10 7°; O8-C9-C11-C12 67° | 0.00 |
| 2 | C1-O2-C3-C4 1°; C5-C6-C7-O8 119°; C6-C7-O8-C9 169°; C7-O8-C9-S10 7°; O8-C9-C11-C12 76° | 3.59 |
| 3 | C1-O2-C3-C4 -179°; C5-C6-C7-O8 85°; C6-C7-O8-C9 178°; C7-O8-C9-S10 0°; O8-C9-C11-C12 66° | 4.94 |
| 4 | C1-O2-C3-C4 -179°; C5-C6-C7-O8 -87°; C6-C7-O8-C9 174°; C7-O8-C9-S10 2°; O8-C9-C11-C12 86° | 5.09 |

CC(C)COC(=N)CS(C)(=O)=O:

| conformer | shape | energy above the lowest (kJ/mol) |
| --- | --- | --- |
| 1 | C1-C2-C4-O5 -59°; C2-C4-O5-C6 -83°; C4-O5-C6-N7 0°; O5-C6-C8-S9 -124°; C6-C8-S9-C10 55° | 0.00 |
| 2 | C1-C2-C4-O5 -62°; C2-C4-O5-C6 174°; C4-O5-C6-N7 0°; O5-C6-C8-S9 111°; C6-C8-S9-C10 -54° | 0.15 |
| 3 | C1-C2-C4-O5 -179°; C2-C4-O5-C6 82°; C4-O5-C6-N7 2°; O5-C6-C8-S9 -132°; C6-C8-S9-C10 57°; hydrogen bond N7-H···O12 2.24 Å | 1.22 |
| 4 | C1-C2-C4-O5 62°; C2-C4-O5-C6 -176°; C4-O5-C6-N7 0°; O5-C6-C8-S9 -115°; C6-C8-S9-C10 54° | 1.44 |

CC(=O)O/C=C/[C@@H]1C[C@@H]1P(C)C:

| conformer | shape | energy above the lowest (kJ/mol) |
| --- | --- | --- |
| 1 | C1-C2-O4-C5 179°; C2-O4-C5-C6 -179°; C5-C6-C7-C8 -149°; C8-C9-P10-C11 98° | 0.00 |
| 2 | C1-C2-O4-C5 -179°; C2-O4-C5-C6 -178°; C5-C6-C7-C8 -147°; C8-C9-P10-C11 -160° | 0.05 |
| 3 | C1-C2-O4-C5 179°; C2-O4-C5-C6 178°; C5-C6-C7-C8 -27°; C8-C9-P10-C11 -163° | 5.27 |
| 4 | C1-C2-O4-C5 -179°; C2-O4-C5-C6 -172°; C5-C6-C7-C8 -30°; C8-C9-P10-C11 102° | 13.66 |

CC(=O)O/C=C/[C@@H]1C[C@H]1P(C)C:

| conformer | shape | energy above the lowest (kJ/mol) |
| --- | --- | --- |
| 1 | C1-C2-O4-C5 178°; C2-O4-C5-C6 175°; C5-C6-C7-C8 95°; C8-C9-P10-C11 -96° | 0.00 |
| 2 | C1-C2-O4-C5 -178°; C2-O4-C5-C6 -180°; C5-C6-C7-C8 97°; C8-C9-P10-C11 -95° | 0.13 |
| 3 | C1-C2-O4-C5 -179°; C2-O4-C5-C6 -177°; C5-C6-C7-C8 -23°; C8-C9-P10-C11 -96° | 0.21 |
| 4 | C1-C2-O4-C5 179°; C2-O4-C5-C6 -179°; C5-C6-C7-C8 -25°; C8-C9-P10-C11 -95° | 0.33 |
| 5 | C1-C2-O4-C5 -180°; C2-O4-C5-C6 179°; C5-C6-C7-C8 99°; C8-C9-P10-C11 136° | 8.46 |